Computed binding of pairs of molecules (gas phase, best geometry found, against the relaxed molecules far apart, machine-learned potential, ±0.4 kJ/mol)

pair,energy gained on contact (kJ/mol),closest contact
N#CC#CCF with ClC(Cl)Cl,16,N···H 2.32 Å